Isomers (calculated, gas phase, 298.15 K, ±0.2 kcal/mol):

**C10H19N**

isomer: ΔH relative to the lowest isomer listed (kcal/mol)
C=C(C)[C@H]1CC[C@@H](N(C)C)C1: 0.0
C=C(C)[C@H]1CC[C@H](N(C)C)C1: 0.1

**C5H7N**

Cc1ccc[nH]1: 0.0
Cn1cccc1: 7.2
C=C[C@H](C)C#N: 15.4
C=CCCC#N: 15.7
[C-]#[N+]CC(=C)C: 35.6
[C-]#[N+]CCC=C: 38.4
[C-]#[N+]CC1CC1: 44.5
C#C/C(C)=N/C: 51.6